Electron affinities of radicals (calculated, isolated molecules, 298.15 K, ±2 kJ/mol)

radical	anion	electron affinity (kJ/mol)
COc1ccc([O])nc1	COc1ccc([O-])nc1	226
CC[CH]C(=O)C=CCC#N	CC[CH-]C(=O)C=CCC#N	224
CCCC(=O)C=C[CH]C#N	CCCC(=O)C=C[CH-]C#N	252
[NH]c1nc(Cc2ccccc2)co1	[NH-]c1nc(Cc2ccccc2)co1	195
C=CCCC([NH])=S	C=CCCC([NH-])=S	279